## Vibrations (computed, gas phase, harmonic)

### COC(=O)COCC(F)F, C5H8F2O3

Frequencies (harmonic, cm-1): 24, 39, 65, 134, 149, 162, 187, 228, 292, 351, 412, 470, 546, 585, 592, 712, 906, 939, 1000, 1033, 1069, 1125, 1146, 1169, 1186, 1211, 1222, 1255, 1272, 1304, 1361, 1407, 1419, 1469, 1480, 1484, 1498, 1508, 1512, 1814, 3019, 3021, 3070, 3095, 3118, 3120, 3154, 3187
Zero-point energy: 86.5 kcal/mol
Entropy at 298.15 K (vibrations below 60 cm^-1 counted as 60): 434.3 J/(mol K)
Rotational constants (GHz): 3.862, 0.502, 0.464

### COC(=O)COCCO, C5H10O4

Frequencies (harmonic, cm-1): 44, 87, 128, 154, 165, 187, 226, 286, 348, 390, 471, 541, 550, 593, 710, 846, 891, 911, 1001, 1034, 1057, 1117, 1140, 1186, 1189, 1220, 1258, 1260, 1298, 1329, 1394, 1419, 1420, 1455, 1472, 1482, 1492, 1498, 1504, 1509, 1802, 2989, 3000, 3023, 3070, 3082, 3090, 3123, 3154, 3186, 3752
Zero-point energy: 99.4 kcal/mol
Entropy at 298.15 K (vibrations below 60 cm^-1 counted as 60): 409.2 J/(mol K)
Rotational constants (GHz): 2.973, 0.995, 0.831

### COC(=O)COCCc1ccccc1, C11H14O3

Frequencies (harmonic, cm-1): 18, 28, 43, 52, 83, 136, 157, 170, 223, 229, 273, 336, 347, 372, 411, 485, 533, 589, 600, 629, 711, 712, 765, 808, 833, 860, 905, 926, 988, 992, 1005, 1019, 1030, 1044, 1050, 1063, 1106, 1112, 1173, 1186, 1193, 1199, 1219, 1226, 1233, 1248, 1295, 1317, 1334, 1336, 1363, 1408, 1437, 1476, 1480, 1488, 1497, 1500, 1509, 1522, 1534, 1633, 1655, 1814, 2990, 3011, 3055, 3061, 3068, 3104, 3110, 3150, 3168, 3170, 3184, 3185, 3195, 3206
Zero-point energy: 146.6 kcal/mol
Entropy at 298.15 K (vibrations below 60 cm^-1 counted as 60): 498.5 J/(mol K)
Rotational constants (GHz): 1.645, 0.253, 0.234

### COC(=O)COCCl, C4H7ClO3

Frequencies (harmonic, cm-1): 38, 62, 131, 151, 166, 217, 282, 358, 446, 478, 590, 700, 716, 911, 976, 1000, 1043, 1067, 1178, 1186, 1220, 1262, 1278, 1325, 1354, 1417, 1480, 1482, 1498, 1509, 1518, 1812, 3051, 3070, 3112, 3134, 3154, 3188, 3198
Zero-point energy: 72.6 kcal/mol
Entropy at 298.15 K (vibrations below 60 cm^-1 counted as 60): 397.4 J/(mol K)
Rotational constants (GHz): 4.175, 0.746, 0.726

### COC(=O)COCN, C4H9NO3

Frequencies (harmonic, cm-1): 49, 85, 117, 146, 161, 206, 313, 362, 401, 467, 497, 583, 716, 848, 906, 916, 950, 1028, 1054, 1162, 1176, 1186, 1219, 1257, 1285, 1314, 1405, 1414, 1429, 1477, 1481, 1498, 1509, 1516, 1679, 1806, 3006, 3050, 3068, 3108, 3111, 3151, 3184, 3523, 3612
Zero-point energy: 89.3 kcal/mol
Entropy at 298.15 K (vibrations below 60 cm^-1 counted as 60): 394.0 J/(mol K)
Rotational constants (GHz): 4.746, 1.140, 0.969

### COC(=O)COCS, C4H8O3S

Frequencies (harmonic, cm-1): 40, 60, 132, 153, 165, 220, 270, 293, 357, 444, 483, 589, 693, 715, 812, 909, 954, 1033, 1037, 1085, 1162, 1186, 1220, 1256, 1283, 1326, 1345, 1414, 1478, 1481, 1497, 1498, 1509, 1811, 2707, 3033, 3068, 3079, 3125, 3151, 3163, 3183
Zero-point energy: 77.8 kcal/mol
Entropy at 298.15 K (vibrations below 60 cm^-1 counted as 60): 404.6 J/(mol K)
Rotational constants (GHz): 4.115, 0.750, 0.733